## Bond dissociation enthalpy by substituent, calculated (gas phase, 298.15 K, ±0.5 kcal/mol)

| substituent | molecule | product | bond dissociation enthalpy (kcal/mol) |
| --- | --- | --- | --- |
| vinyl | C=CC(N)CC1CCC1 | C=C[C](N)CC1CCC1 + [H] | 76.8 |
| 4-fluorophenyl | NC(CC1CCC1)c1ccc(F)cc1 | N[C](CC1CCC1)c1ccc(F)cc1 + [H] | 81.9 |
| 4-aminophenyl | Nc1ccc(C(N)CC2CCC2)cc1 | N[C](CC1CCC1)c1ccc(N)cc1 + [H] | 82.0 |
| chloromethyl | NC(CCl)CC1CCC1 | N[C](CCl)CC1CCC1 + [H] | 88.8 |
| aminomethyl | NCC(N)CC1CCC1 | NC[C](N)CC1CCC1 + [H] | 91.6 |
| H | NCCC1CCC1 | N[CH]CC1CCC1 + [H] | 91.9 |

| substituent | molecule | product | bond dissociation enthalpy (kcal/mol) |
| --- | --- | --- | --- |
| formyl | NC(=O)CNCC=O | [NH]CC(N)=O + [CH2]C=O | 75.2 |
| mercapto | NC(=O)CNCS | [NH]CC(N)=O + [CH2]S | 77.5 |
| amino | NCNCC(N)=O | [CH2]N + [NH]CC(N)=O | 77.7 |
| carboxy | NC(=O)CNCC(=O)O | [NH]CC(N)=O + [CH2]C(=O)O | 78.5 |
| acetamido | CC(=O)NCNCC(N)=O | [CH2]NC(C)=O + [NH]CC(N)=O | 79.4 |
| cyclopropyl | NC(=O)CNCC1CC1 | [NH]CC(N)=O + [CH2]C1CC1 | 80.4 |
| isopropyl | CC(C)CNCC(N)=O | [CH2]C(C)C + [NH]CC(N)=O | 82.8 |
| trifluoromethyl | NC(=O)CNCC(F)(F)F | [NH]CC(N)=O + [CH2]C(F)(F)F | 84.0 |

| substituent | molecule | product | bond dissociation enthalpy (kcal/mol) |
| --- | --- | --- | --- |
| vinyl | C=CCC(C#N)(OC)OC | [CH2]C=C + CO[C](C#N)OC | 67.1 |
| 4-chlorophenyl | COC(C#N)(Cc1ccc(Cl)cc1)OC | CO[C](C#N)OC + [CH2]c1ccc(Cl)cc1 | 68.9 |
| 4-(trifluoromethyl)phenyl | COC(C#N)(Cc1ccc(C(F)(F)F)cc1)OC | CO[C](C#N)OC + [CH2]c1ccc(C(F)(F)F)cc1 | 69.1 |
| cyano | COC(C#N)(CC#N)OC | CO[C](C#N)OC + [CH2]C#N | 71.3 |
| trifluoromethyl | COC(C#N)(CC(F)(F)F)OC | CO[C](C#N)OC + [CH2]C(F)(F)F | 79.4 |
| H | COC(C)(C#N)OC | CO[C](C#N)OC + [CH3] | 82.2 |